# Calculated vibrations (gas phase, harmonic)

## c1nc2cnnnc2s1, C4H2N4S

Vibrational wavenumbers, cm⁻¹: 178, 213, 363, 399, 501, 522, 554, 632, 679, 753, 791, 822, 873, 909, 957, 971, 1088, 1155, 1233, 1298, 1363, 1371, 1476, 1544, 1593, 3204, 3223
Zero-point energy: 41.0 kcal/mol
Entropy at 298.15 K (vibrations below 60 cm^-1 counted as 60): 333.6 J/(mol K)
Rotational constants (GHz): 3.361, 1.398, 0.988

## CP(C)[C@@H]1C[C@@H]1CCl, C6H12ClP

Vibrational wavenumbers, cm⁻¹: 55, 78, 125, 167, 196, 208, 219, 248, 288, 316, 396, 477, 662, 699, 730, 741, 802, 828, 862, 882, 908, 915, 967, 971, 1004, 1065, 1072, 1130, 1144, 1214, 1253, 1296, 1315, 1321, 1333, 1423, 1467, 1468, 1477, 1483, 1488, 1496, 3024, 3026, 3090, 3112, 3112, 3121, 3127, 3135, 3136, 3151, 3174, 3230
Zero-point energy: 105.3 kcal/mol
Entropy at 298.15 K (vibrations below 60 cm^-1 counted as 60): 418.8 J/(mol K)
Rotational constants (GHz): 2.105, 0.950, 0.724

## CSCN(C)c1cc(/C=N\O)ccc1C(F)(F)F, C11H13F3N2OS

Vibrational wavenumbers, cm⁻¹: 23, 38, 48, 59, 76, 95, 130, 142, 146, 164, 197, 205, 228, 244, 258, 304, 318, 331, 369, 388, 446, 448, 492, 509, 534, 550, 575, 604, 614, 663, 693, 697, 743, 765, 784, 835, 858, 879, 892, 899, 931, 954, 978, 995, 1000, 1020, 1060, 1126, 1152, 1160, 1183, 1191, 1203, 1225, 1252, 1304, 1316, 1326, 1345, 1360, 1362, 1373, 1390, 1450, 1451, 1469, 1477, 1491, 1493, 1528, 1546, 1615, 1654, 1691, 2993, 3045, 3080, 3088, 3136, 3137, 3145, 3155, 3168, 3200, 3221, 3272, 3838
Zero-point energy: 146.9 kcal/mol
Entropy at 298.15 K (vibrations below 60 cm^-1 counted as 60): 576.2 J/(mol K)
Rotational constants (GHz): 0.439, 0.297, 0.215

## CCO[C@@H]1CC[C@@H]2CSCCC[C@@H]21, C11H20OS

Vibrational wavenumbers, cm⁻¹: 19, 49, 78, 111, 161, 189, 214, 232, 258, 285, 294, 316, 343, 361, 432, 457, 496, 512, 618, 666, 720, 754, 768, 822, 830, 859, 868, 894, 923, 928, 946, 972, 1005, 1016, 1038, 1052, 1068, 1085, 1116, 1131, 1155, 1171, 1177, 1189, 1190, 1217, 1223, 1243, 1270, 1282, 1302, 1307, 1312, 1327, 1335, 1344, 1356, 1373, 1375, 1380, 1392, 1402, 1407, 1442, 1460, 1466, 1486, 1488, 1492, 1500, 1502, 1509, 1534, 2986, 2999, 3018, 3023, 3026, 3032, 3034, 3040, 3046, 3047, 3048, 3054, 3068, 3086, 3093, 3095, 3102, 3109, 3127, 3132
Zero-point energy: 186.8 kcal/mol
Entropy at 298.15 K (vibrations below 60 cm^-1 counted as 60): 476.2 J/(mol K)
Rotational constants (GHz): 1.150, 0.431, 0.384